Computed tautomers (isolated molecules, 298.15 K, from a machine-learned potential, ±1.8 kJ/mol)

tautomer A,tautomer B,ΔH (A to B) (kJ/mol),ΔG (A to B) (kJ/mol)
c1n[nH]c2c1CCNCC2,c1[nH]nc2c1CCNCC2,-2.5,-2.2
nitrocyclohexane (O=[N+]([O-])C1CCCCC1),[O-][N+](O)=C1CCCCC1,51.2,50.1